**Conformers (calculated, isolated molecules, atoms numbered as in the SMILES, hydrogens last, machine-learned potential, ±0.4 kJ/mol)**

Nc1ccc(/C=C/C=C\C=C\CO)cc1:

conformer  shape                                                                                             ΔE (kJ/mol)
1          H16-N1-C2-C3 158°; C4-C5-C6-C7 1°; C6-C7-C8-C9 -180°; C8-C9-C10-C11 179°; C10-C11-C12-O13 -120°   0.0
2          H16-N1-C2-C3 -157°; C4-C5-C6-C7 175°; C6-C7-C8-C9 179°; C8-C9-C10-C11 180°; C10-C11-C12-O13 -7°   1.9
3          H16-N1-C2-C3 156°; C4-C5-C6-C7 178°; C6-C7-C8-C9 179°; C8-C9-C10-C11 -179°; C10-C11-C12-O13 117°  6.2
4          H16-N1-C2-C3 -26°; C4-C5-C6-C7 6°; C6-C7-C8-C9 176°; C8-C9-C10-C11 -38°; C10-C11-C12-O13 -115°    12.6

Nc1ccc(/C=C/C=C/C=C/F)cc1:

conformer  shape                                                                     ΔE (kJ/mol)
1          H15-N1-C2-C3 157°; C4-C5-C6-C7 1°; C6-C7-C8-C9 -180°; C8-C9-C10-C11 180°  0.0
2          H15-N1-C2-C3 157°; C4-C5-C6-C7 1°; C6-C7-C8-C9 -180°; C8-C9-C10-C11 36°   12.5
3          H15-N1-C2-C3 -28°; C4-C5-C6-C7 11°; C6-C7-C8-C9 27°; C8-C9-C10-C11 -179°  13.9
4          H15-N1-C2-C3 -26°; C4-C5-C6-C7 -169°; C6-C7-C8-C9 30°; C8-C9-C10-C11 37°  25.1
5          H15-N1-C2-C3 -27°; C4-C5-C6-C7 11°; C6-C7-C8-C9 29°; C8-C9-C10-C11 -38°   28.2

Nc1ccc(/C=C/C=C/C=C\F)cc1:

conformer  shape                                                                      ΔE (kJ/mol)
1          H15-N1-C2-C3 157°; C4-C5-C6-C7 1°; C6-C7-C8-C9 -180°; C8-C9-C10-C11 -180°  0.0
2          H15-N1-C2-C3 -158°; C4-C5-C6-C7 5°; C6-C7-C8-C9 -179°; C8-C9-C10-C11 2°    10.5
3          H15-N1-C2-C3 -157°; C4-C5-C6-C7 9°; C6-C7-C8-C9 24°; C8-C9-C10-C11 180°    14.1
4          H15-N1-C2-C3 -28°; C4-C5-C6-C7 13°; C6-C7-C8-C9 29°; C8-C9-C10-C11 6°      25.4